Snake of single atoms of O, O12, calculated

Start (Å):
O 0.04 -0.02 -0.03
O 0.63 1.08 0.03
O 1.70 1.70 -0.12
O 2.54 0.96 -0.02
O 3.34 -0.20 -0.01
O 3.96 -1.24 -0.02
O 5.02 -1.69 -0.01
O 5.90 -0.74 -0.09
O 6.57 0.37 0.05
O 7.33 1.40 0.02
O 8.37 1.47 -0.03
O 9.14 0.53 -0.16

Relaxed: 6 O2 (oxygen)
Energy released: 29.9 eV, ±2%

Relaxed positions (Å):
O (-1.50, 0.39, 0.13); O (-1.86, 1.54, 0.12); O (1.10, 2.67, -0.18); O (1.56, 1.55, -0.21); O (3.06, -1.15, -0.15); O (2.85, -2.34, -0.10); O (5.91, -3.05, -0.14); O (6.22, -1.88, -0.12); O (7.66, 0.83, 0.12); O (7.72, 2.03, 0.20); O (10.88, 2.12, -0.01); O (10.95, 0.92, -0.07)


Stick-man of single atoms of Be and O, Be10O10

Start (Å):
O 1.36 0.05 -0.03
Be 0.73 1.36 -0.00
O -0.72 1.28 -0.09
Be -1.28 0.06 -0.04
O -0.67 -1.30 0.03
Be 0.77 -1.27 -0.11
O 0.06 -2.83 0.11
Be 0.03 -4.35 0.05
O 0.01 -5.85 -0.06
Be -3.32 -0.83 0.03
O -2.25 -1.57 -0.08
Be -1.07 -2.31 0.10
O 2.22 -1.47 0.05
Be 3.36 -0.70 -0.01
O -2.44 -9.66 0.02
Be -1.74 -8.57 0.01
O -1.03 -7.54 0.01
Be 1.02 -7.46 0.06
O 1.80 -8.61 0.03
Be 2.55 -9.76 -0.03

Relaxed: Be10O10
Energy released: 2836 kJ/mol, ±2%

Relaxed positions (Å):
O 2.67 1.18 -0.11
Be 1.40 1.82 -0.10
O -0.04 1.88 -0.08
Be -0.68 0.61 -0.06
O -0.86 -0.82 -0.04
Be 0.40 -1.83 -0.07
O -0.47 -3.13 -0.02
Be -0.20 -4.56 0.01
O 0.15 -5.90 0.03
Be -4.50 -2.64 0.19
O -3.14 -2.39 0.10
Be -1.71 -2.15 0.02
O 1.83 -1.51 -0.11
Be 2.48 -0.25 -0.12
O -2.23 -10.75 0.16
Be -1.29 -9.59 0.12
O -0.37 -8.56 0.08
Be 0.49 -7.35 0.04
O 2.08 -7.64 0.01
Be 3.38 -7.75 -0.03